# Bond strengths of O=C(OCc1ccccc1)C(O)Br, calculated (isolated molecules, 298.15 K, some bonds left out, ±2 kJ/mol)

bond	radicals formed	bond dissociation enthalpy (kJ/mol)
C-H	O=C(OCc1[c]cccc1)C(O)Br + hydrogen atom ([H])	473.0
C-H	O=C(OCc1c[c]ccc1)C(O)Br + hydrogen atom ([H])	472.6
C-H	O=C(OCc1cc[c]cc1)C(O)Br + hydrogen atom ([H])	472.4
O-H	[O]C(Br)C(=O)OCc1ccccc1 + hydrogen atom ([H])	463.3
C-C	[CH2]OC(=O)C(O)Br + phenyl radical ([c]1ccccc1)	431.6
C-O	O=[C]C(O)Br + [O]Cc1ccccc1	430.3
C-H	O=C(O[CH]c1ccccc1)C(O)Br + hydrogen atom ([H])	389.1
C-O	O=C([CH]Br)OCc1ccccc1 + hydroxyl radical ([OH])	386.4
C-H	O=C(OCc1ccccc1)[C](O)Br + hydrogen atom ([H])	380.7
C-C	O=[C]OCc1ccccc1 + O[CH]Br	373.3
C-Br	O=C([CH]O)OCc1ccccc1 + bromine atom ([Br])	234.4